Calculated vibrations of O=C(Nc1ccc2ccccc2c1)[C@H]1COC[C@@H]2CCCCC[C@@H]21, C21H25NO2 (gas phase, harmonic):

Harmonic vibrations (cm^-1): 11, 21, 41, 59, 77, 107, 122, 132, 171, 185, 189, 235, 240, 260, 273, 309, 316, 325, 346, 373, 390, 404, 414, 463, 477, 498, 502, 523, 528, 534, 553, 572, 626, 637, 651, 710, 720, 756, 770, 774, 783, 806, 823, 832, 852, 856, 863, 886, 896, 903, 928, 966, 970, 974, 978, 990, 990, 995, 1003, 1035, 1035, 1040, 1061, 1084, 1097, 1099, 1121, 1144, 1145, 1158, 1162, 1173, 1175, 1187, 1204, 1211, 1232, 1240, 1247, 1255, 1287, 1291, 1298, 1306, 1314, 1324, 1328, 1356, 1362, 1368, 1374, 1380, 1382, 1394, 1395, 1397, 1398, 1407, 1410, 1419, 1424, 1464, 1484, 1489, 1492, 1502, 1504, 1506, 1510, 1516, 1541, 1572, 1625, 1649, 1681, 1752, 2965, 2993, 2999, 3008, 3012, 3016, 3017, 3025, 3030, 3046, 3051, 3063, 3066, 3072, 3077, 3101, 3124, 3154, 3173, 3177, 3181, 3193, 3206, 3253, 3633
Zero-point energy: 1114 kJ/mol
Entropy at 298.15 K (vibrations below 60 cm^-1 counted as 60): 607.2 J/(mol K)
Rotational constants (GHz): 0.490, 0.106, 0.094